Proton affinities of CCOC(=O)CC(N)=O, calculated (gas phase, 298.15 K, from a machine-learned potential, ±0.5 kcal/mol):

ion formed: atom, proton affinity (kcal/mol)
- CCOC(=O)CC(N)=[OH+]: O, 216.1